# Conformers (computed, gas phase, atoms numbered as in the SMILES, hydrogens last, from a machine-learned potential, ±0.4 kJ/mol)

## N#CCCC(=O)OC(=O)CC=O

conformer: shape, relative energy (kJ/mol)
1: C2-C3-C4-C5 -180°; C3-C4-C5-O6 2°; C4-C5-O7-C8 157°; C5-O7-C8-O9 159°; O7-C8-C10-C11 -47°, 0.0
2: C2-C3-C4-C5 70°; C3-C4-C5-O6 10°; C4-C5-O7-C8 -157°; C5-O7-C8-O9 -159°; O7-C8-C10-C11 49°, 1.3
3: C2-C3-C4-C5 -178°; C3-C4-C5-O6 14°; C4-C5-O7-C8 -35°; C5-O7-C8-O9 -23°; O7-C8-C10-C11 -78°, 2.7
4: C2-C3-C4-C5 -62°; C3-C4-C5-O6 139°; C4-C5-O7-C8 -159°; C5-O7-C8-O9 -162°; O7-C8-C10-C11 50°, 6.4
5: C2-C3-C4-C5 68°; C3-C4-C5-O6 15°; C4-C5-O7-C8 174°; C5-O7-C8-O9 135°; O7-C8-C10-C11 -144°, 8.6

## N#CCCC(=O)OC(=O)CCN

1: C2-C3-C4-C5 68°; C3-C4-C5-O6 11°; C4-C5-O7-C8 162°; C5-O7-C8-O9 148°; O7-C8-C10-C11 -58°, 0.0
2: C2-C3-C4-C5 -180°; C3-C4-C5-O6 -15°; C4-C5-O7-C8 31°; C5-O7-C8-O9 26°; O7-C8-C10-C11 57°, 4.1
3: C2-C3-C4-C5 179°; C3-C4-C5-O6 -2°; C4-C5-O7-C8 155°; C5-O7-C8-O9 -28°; O7-C8-C10-C11 179°, 5.3
4: C2-C3-C4-C5 179°; C3-C4-C5-O6 -16°; C4-C5-O7-C8 33°; C5-O7-C8-O9 12°; O7-C8-C10-C11 173°, 6.7
5: C2-C3-C4-C5 179°; C3-C4-C5-O6 -2°; C4-C5-O7-C8 180°; C5-O7-C8-O9 3°; O7-C8-C10-C11 173°, 9.8

## N#CCCC(=O)OC(=O)C[SiH3]

1: C2-C3-C4-C5 67°; C3-C4-C5-O6 17°; C4-C5-O7-C8 174°; C5-O7-C8-O9 146°; O7-C8-C10-Si11 98°, 0.0
2: C2-C3-C4-C5 67°; C3-C4-C5-O6 23°; C4-C5-O7-C8 177°; C5-O7-C8-O9 118°; O7-C8-C10-Si11 -71°, 0.9
3: C2-C3-C4-C5 -174°; C3-C4-C5-O6 52°; C4-C5-O7-C8 62°; C5-O7-C8-O9 7°; O7-C8-C10-Si11 88°, 1.7
4: C2-C3-C4-C5 -71°; C3-C4-C5-O6 -16°; C4-C5-O7-C8 154°; C5-O7-C8-O9 -34°; O7-C8-C10-Si11 73°, 3.4
5: C2-C3-C4-C5 180°; C3-C4-C5-O6 -3°; C4-C5-O7-C8 151°; C5-O7-C8-O9 -28°; O7-C8-C10-Si11 153°, 6.2

## N#CCCC(=O)OC(=O)Cc1cccs1

1: C2-C3-C4-C5 -176°; C3-C4-C5-O6 1°; C4-C5-O7-C8 -154°; C5-O7-C8-O9 -141°; O7-C8-C10-C11 32°, 0.0
2: C2-C3-C4-C5 75°; C3-C4-C5-O6 4°; C4-C5-O7-C8 170°; C5-O7-C8-O9 132°; O7-C8-C10-C11 -43°, 3.1
3: C2-C3-C4-C5 -180°; C3-C4-C5-O6 -2°; C4-C5-O7-C8 169°; C5-O7-C8-O9 -50°; O7-C8-C10-C11 -67°, 6.7
4: C2-C3-C4-C5 180°; C3-C4-C5-O6 -16°; C4-C5-O7-C8 36°; C5-O7-C8-O9 21°; O7-C8-C10-C11 72°, 7.1
5: C2-C3-C4-C5 -174°; C3-C4-C5-O6 55°; C4-C5-O7-C8 58°; C5-O7-C8-O9 12°; O7-C8-C10-C11 76°, 7.3